Distorted molecules: computed positions (Å) and forces (eV/Å, ±0.009); atoms in the order of the SMILES, hydrogens last

CC(=O)N[C@H]1O[C@H]1c1ccccc1:

Energy above the relaxed shape: 1.99 eV

atom x y z Fx Fy Fz
C1 -2.31 2.70 0.71 -2.65 -0.93 2.88
C2 -2.33 1.27 1.30 -3.32 1.69 1.67
O3 -3.22 1.00 2.15 2.42 -0.17 -1.86
N4 -1.40 0.45 0.80 2.58 -0.40 -2.62
C5 -1.32 -0.93 1.14 -0.98 -0.21 1.90
O6 -1.56 -1.95 0.22 0.52 0.08 -1.09
C7 -0.21 -1.81 0.72 -2.63 3.03 -0.99
C8 0.80 -1.23 -0.13 -0.71 -0.43 -3.58
C9 0.59 -0.89 -1.48 0.50 1.78 0.54
C10 1.64 -0.26 -2.26 -6.00 -2.45 0.28
C11 2.84 -0.22 -1.73 4.99 2.80 -5.20
C12 3.12 -0.62 -0.51 -0.40 -1.24 2.96
C13 2.08 -1.16 0.25 3.34 -0.30 5.18
H14 -1.47 2.84 0.18 2.57 0.78 -2.13
H15 -3.25 2.86 0.16 0.47 -0.10 -0.07
H16 -2.33 3.39 1.57 0.03 -0.40 -0.50
H17 -0.74 0.83 0.01 -1.87 -1.12 2.27
H18 -1.90 -1.11 2.08 0.82 0.35 -0.56
H19 0.07 -2.56 1.33 1.02 -2.61 2.19
H20 -0.45 -0.87 -1.78 -0.16 -0.29 -0.69
H21 1.27 -0.07 -3.25 0.80 0.57 -0.44
H22 3.71 0.18 -2.46 -1.88 -0.86 2.03
H23 4.10 -0.52 -0.13 0.82 -0.13 0.56
H24 2.30 -1.45 1.40 -0.29 0.55 -2.73

C=C(CO/C=C\Oc1ccccc1)CC(C)=O:

Energy above the relaxed shape: 2.96 eV

atom x y z Fx Fy Fz
C1 -4.08 -0.59 -1.85 -0.12 -1.81 -1.13
C2 -3.14 -0.41 -0.96 2.12 -0.20 3.16
C3 -3.05 0.88 -0.09 0.09 -0.99 -1.52
O4 -1.67 1.22 0.12 -2.33 -1.84 4.88
C5 -0.95 1.57 -0.86 0.50 1.48 -3.85
C6 0.32 1.24 -1.07 -0.78 1.97 -3.24
O7 0.94 0.36 -0.30 -3.30 -1.56 -0.61
C8 2.13 0.65 -0.01 6.63 -3.42 3.63
C9 2.72 1.84 0.10 -0.38 5.84 -1.45
C10 4.09 2.13 0.43 -1.54 -4.11 0.02
C11 4.88 1.03 0.79 -2.94 0.66 -0.38
C12 4.29 -0.23 0.89 -0.24 -1.72 -0.21
C13 2.97 -0.48 0.49 0.64 4.26 -0.89
C14 -2.09 -1.57 -0.45 -5.52 2.91 -3.44
C15 -2.19 -1.78 0.95 7.35 -2.94 0.98
C16 -0.80 -2.36 1.50 0.71 0.49 -0.95
O17 -3.01 -1.64 1.74 -5.07 1.36 2.62
H18 -4.77 0.21 -2.03 -0.41 0.04 -0.51
H19 -4.10 -1.60 -2.34 -0.52 1.34 0.26
H20 -3.55 0.63 0.87 0.68 0.64 -0.45
H21 -3.54 1.71 -0.65 0.02 -0.30 0.48
H22 -1.52 2.15 -1.59 0.67 0.18 -0.40
H23 0.84 1.66 -2.03 -0.80 -0.90 2.05
H24 2.07 2.80 -0.21 1.44 -2.21 0.80
H25 4.46 3.08 0.43 0.62 2.10 -0.06
H26 5.83 1.16 1.12 2.72 0.38 0.70
H27 4.89 -1.12 1.23 -0.64 1.11 -0.36
H28 2.58 -1.42 0.48 -1.09 -2.53 0.11
H29 -2.37 -2.43 -1.01 -0.11 -0.94 -0.17
H30 -1.21 -1.23 -0.81 3.25 0.68 -0.44
H31 -0.04 -1.54 1.47 -0.79 -0.47 0.09
H32 -0.90 -2.70 2.54 -0.14 -0.01 -0.26
H33 -0.33 -3.15 0.86 -0.74 0.52 0.52